Calculated proton affinities of CCC1(S)Nc2[nH]ncc21 (isolated molecules, 298.15 K, ±0.5 kcal/mol)

ion formed	atom	proton affinity (kcal/mol)
CCC1(S)Nc2[nH][nH+]cc21	N	221.5
CCC1([SH2+])Nc2[nH]ncc21	S	192.0